Distorted molecules, computed positions (Å), displacements from the relaxed shape (Å), forces (eV/Å, ±0.009) and work on the way back, half of force times distance (eV). Atoms in the order of the SMILES, hydrogens last

## C=C/C=C(\CCO)C(=O)CCO

Positions:
C1 -1.352 2.471 -2.557
C2 -0.621 2.132 -1.487
C3 -0.340 0.750 -1.149
C4 0.367 0.334 -0.076
C5 1.067 1.209 0.995
C6 -0.035 1.587 2.039
O7 0.593 2.495 2.930
C8 0.524 -1.119 0.193
O9 1.056 -1.486 1.230
C10 0.019 -2.143 -0.804
C11 0.403 -3.556 -0.403
O12 -0.214 -3.956 0.803
H13 -1.557 3.505 -2.795
H14 -1.762 1.716 -3.215
H15 -0.229 2.908 -0.842
H16 -0.757 0.014 -1.826
H17 1.833 0.798 1.394
H18 1.283 2.196 0.475
H19 -0.320 0.665 2.553
H20 -0.935 2.030 1.602
H21 0.007 2.651 3.670
H22 -1.069 -2.065 -0.869
H23 0.418 -1.911 -1.794
H24 1.491 -3.632 -0.325
H25 0.070 -4.256 -1.168
H26 0.169 -3.395 1.484

Displacements:
C1 0.000 0.000 0.000
C2 0.000 0.000 0.000
C3 0.000 0.000 0.000
C4 0.000 0.000 0.000
C5 0.105 -0.056 0.055
C6 0.000 0.000 0.000
O7 0.000 0.000 0.000
C8 0.000 0.000 0.000
O9 0.000 0.000 0.000
C10 0.000 0.000 0.000
C11 0.000 0.000 0.000
O12 0.000 0.000 0.000
H13 0.000 0.000 0.000
H14 0.000 0.000 0.000
H15 0.000 0.000 0.000
H16 0.000 0.000 0.000
H17 0.000 0.000 0.000
H18 0.000 0.000 0.000
H19 0.000 0.000 0.000
H20 0.000 0.000 0.000
H21 0.000 0.000 0.000
H22 0.000 0.000 0.000
H23 0.000 0.000 0.000
H24 0.000 0.000 0.000
H25 0.000 0.000 0.000
H26 0.000 0.000 0.000

Forces:
C1 -0.024 0.038 -0.034
C2 0.052 -0.010 0.013
C3 0.109 0.267 0.235
C4 1.046 -0.239 0.822
C5 -7.583 4.566 -4.341
C6 1.214 -0.608 0.040
O7 -0.110 0.092 0.122
C8 -0.136 -0.109 -0.186
O9 0.014 0.011 0.005
C10 0.014 -0.041 0.003
C11 0.005 -0.014 -0.011
O12 -0.003 -0.002 0.009
H13 0.004 -0.024 0.005
H14 0.002 0.004 0.007
H15 0.005 -0.006 -0.001
H16 -0.028 -0.033 0.073
H17 4.946 -2.715 2.622
H18 0.339 -1.177 0.765
H19 -0.107 0.039 0.097
H20 0.261 -0.067 -0.310
H21 -0.005 0.025 0.055
H22 -0.002 0.002 0.001
H23 -0.004 0.004 0.013
H24 -0.008 -0.006 -0.004
H25 0.001 0.005 -0.002
H26 -0.006 -0.002 0.001

Work:
C1 0.000
C2 0.000
C3 0.000
C4 0.000
C5 0.645
C6 0.000
O7 0.000
C8 0.000
O9 0.000
C10 0.000
C11 0.000
O12 0.000
H13 0.000
H14 0.000
H15 0.000
H16 0.000
H17 0.000
H18 0.000
H19 0.000
H20 0.000
H21 0.000
H22 0.000
H23 0.000
H24 0.000
H25 0.000
H26 0.000

Sum of the work: 0.645 eV. Energy above the relaxed shape: 0.588 eV

## O[C@@H](/C=C\CCl)Cc1ccccc1

Positions:
O1 -2.512 0.174 -2.312
C2 -1.402 0.229 -1.423
C3 -1.341 1.567 -0.750
C4 -0.224 2.051 -0.491
C5 1.156 1.779 -0.576
Cl6 2.102 3.009 -1.484
C7 -1.607 -0.907 -0.419
C8 -0.383 -1.123 0.426
C9 -0.267 -0.549 1.691
C10 0.902 -0.693 2.433
C11 1.974 -1.410 1.915
C12 1.866 -1.994 0.657
C13 0.695 -1.851 -0.079
H14 -2.426 0.894 -2.941
H15 -0.477 0.034 -1.976
H16 -2.314 1.988 -0.518
H17 -0.359 3.201 0.099
H18 1.232 0.850 -1.128
H19 1.658 1.657 0.381
H20 -2.474 -0.673 0.200
H21 -1.840 -1.806 -0.992
H22 -1.096 0.017 2.095
H23 0.974 -0.244 3.414
H24 2.883 -1.519 2.489
H25 2.691 -2.562 0.250
H26 0.614 -2.309 -1.057

Displacements:
O1 0.000 0.000 0.000
C2 0.000 0.000 0.000
C3 0.000 0.000 0.000
C4 0.023 -0.192 -0.098
C5 0.000 0.000 0.000
Cl6 0.000 0.000 0.000
C7 0.000 0.000 0.000
C8 0.000 0.000 0.000
C9 0.000 0.000 0.000
C10 0.000 0.000 0.000
C11 0.000 0.000 0.000
C12 0.000 0.000 0.000
C13 0.000 0.000 0.000
H14 0.000 0.000 0.000
H15 0.000 0.000 0.000
H16 0.000 0.000 0.000
H17 0.000 0.000 0.000
H18 0.000 0.000 0.000
H19 0.000 0.000 0.000
H20 0.000 0.000 0.000
H21 0.000 0.000 0.000
H22 0.000 0.000 0.000
H23 0.000 0.000 0.000
H24 0.000 0.000 0.000
H25 0.000 0.000 0.000
H26 0.000 0.000 0.000

Forces:
O1 -0.037 -0.072 -0.112
C2 -0.649 -0.369 -0.099
C3 -4.316 -3.996 -2.114
C4 2.099 9.411 4.792
C5 1.925 -1.931 -1.060
Cl6 -0.287 -0.022 0.108
C7 0.012 -0.048 -0.042
C8 -0.049 0.014 0.001
C9 0.038 -0.012 -0.002
C10 -0.021 0.012 -0.003
C11 -0.001 0.004 0.017
C12 0.032 -0.023 -0.028
C13 0.010 0.012 0.026
H14 -0.008 -0.013 0.006
H15 0.004 0.010 0.006
H16 0.288 0.213 0.097
H17 0.426 -3.001 -1.534
H18 0.795 -0.253 -0.096
H19 -0.235 0.072 0.027
H20 -0.002 -0.005 0.004
H21 -0.003 -0.003 0.018
H22 -0.001 0.001 0.002
H23 0.002 0.000 -0.005
H24 -0.008 -0.007 -0.006
H25 -0.017 0.014 0.011
H26 0.003 -0.009 -0.014

Work:
O1 0.000
C2 0.000
C3 0.000
C4 1.114
C5 0.000
Cl6 0.000
C7 0.000
C8 0.000
C9 0.000
C10 0.000
C11 0.000
C12 0.000
C13 0.000
H14 0.000
H15 0.000
H16 0.000
H17 0.000
H18 0.000
H19 0.000
H20 0.000
H21 0.000
H22 0.000
H23 0.000
H24 0.000
H25 0.000
H26 0.000

Sum of the work: 1.114 eV. Energy above the relaxed shape: 1.249 eV

## COC/C=C\C=C/NC(C)=O

Positions:
C1 2.404 -0.343 1.229
O2 1.293 0.351 0.789
C3 1.451 0.841 -0.550
C4 1.539 -0.207 -1.588
C5 0.474 -0.615 -2.341
C6 -0.935 -0.097 -2.316
C7 -1.709 0.090 -1.284
N8 -1.410 -0.045 0.021
C9 -2.364 0.165 1.004
C10 -1.781 0.019 2.449
O11 -3.525 0.422 0.800
H12 3.336 0.200 1.178
H13 2.217 -0.630 2.246
H14 2.541 -1.293 0.673
H15 2.410 1.461 -0.582
H16 0.652 1.525 -0.727
H17 2.437 -0.711 -1.724
H18 0.640 -1.341 -3.086
H19 -1.337 0.008 -3.298
H20 -2.736 0.404 -1.456
H21 -0.485 -0.236 0.315
H22 -2.654 -0.105 3.091
H23 -1.243 0.871 2.704
H24 -1.173 -0.828 2.552

Displacements:
C1 -0.014 0.042 -0.008
O2 -0.012 -0.013 -0.003
C3 -0.020 -0.018 -0.009
C4 0.036 0.018 -0.013
C5 0.007 -0.024 0.004
C6 -0.026 -0.007 0.028
C7 0.019 -0.025 0.015
N8 0.016 0.014 -0.017
C9 0.001 0.013 -0.019
C10 0.041 -0.004 0.027
O11 -0.006 -0.016 0.022
H12 0.001 -0.006 0.013
H13 -0.019 0.007 -0.032
H14 -0.001 0.012 0.011
H15 0.017 0.014 0.001
H16 0.025 0.002 -0.013
H17 -0.012 0.015 0.013
H18 -0.027 -0.002 0.019
H19 0.025 -0.025 0.021
H20 0.018 -0.012 0.002
H21 -0.011 -0.003 -0.018
H22 -0.002 -0.049 -0.024
H23 -0.007 -0.040 0.044
H24 -0.006 0.013 0.036

Forces:
C1 0.350 -1.733 -0.083
O2 -0.495 0.677 -0.575
C3 2.068 0.966 0.339
C4 -2.845 -0.286 -0.596
C5 -0.092 1.631 1.524
C6 2.927 -0.958 -1.611
C7 -2.200 0.837 0.048
N8 -1.075 0.093 1.269
C9 1.191 -0.479 1.359
C10 -2.703 -0.342 -1.494
O11 -0.073 0.111 -0.331
H12 0.215 0.548 -0.115
H13 -0.038 0.019 0.548
H14 -0.014 0.420 0.087
H15 -1.016 -0.661 0.120
H16 -0.709 0.272 -0.099
H17 1.556 -0.689 -0.249
H18 0.294 -0.816 -0.777
H19 -0.473 0.133 -0.350
H20 0.162 -0.097 0.140
H21 0.882 -0.176 0.391
H22 0.207 0.182 0.047
H23 0.916 1.536 0.461
H24 0.966 -1.188 -0.054

Work:
C1 0.039
O2 0.001
C3 0.031
C4 0.050
C5 0.017
C6 0.057
C7 0.031
N8 0.019
C9 0.015
C10 0.075
O11 0.004
H12 0.002
H13 0.008
H14 -0.003
H15 0.013
H16 0.008
H17 0.016
H18 0.011
H19 0.011
H20 -0.002
H21 0.008
H22 0.005
H23 0.024
H24 0.012

Sum of the work: 0.452 eV. Energy above the relaxed shape: 0.452 eV

## C=Cc1ccc(C(C)(C)C)s1

Positions:
C1 -4.431 0.414 0.033
C2 -3.639 -0.392 0.835
C3 -2.171 -0.488 0.753
C4 -1.310 -1.184 1.496
C5 0.089 -1.076 1.244
C6 0.284 -0.260 0.095
C7 1.612 0.248 -0.471
C8 2.692 -0.418 0.260
C9 1.837 1.778 -0.307
C10 1.567 -0.122 -2.035
S11 -1.316 0.441 -0.462
H12 -5.452 0.373 0.151
H13 -4.069 1.019 -0.741
H14 -4.082 -1.043 1.596
H15 -1.642 -1.904 2.269
H16 0.934 -1.498 1.694
H17 3.708 -0.097 -0.322
H18 2.549 -1.608 0.143
H19 2.768 -0.270 1.253
H20 2.658 2.090 -0.707
H21 0.952 2.335 -0.766
H22 1.733 2.029 0.689
H23 2.543 0.209 -2.440
H24 1.494 -1.152 -2.079
H25 0.785 0.391 -2.418

Displacements:
C1 -0.022 0.044 -0.003
C2 -0.029 -0.006 0.038
C3 -0.008 -0.040 0.032
C4 0.026 0.028 -0.006
C5 0.048 -0.023 0.057
C6 0.020 -0.090 -0.072
C7 0.041 -0.013 -0.017
C8 -0.039 0.032 0.022
C9 0.090 0.002 -0.011
C10 -0.015 -0.026 -0.091
S11 -0.079 -0.031 -0.053
H12 0.028 0.026 -0.015
H13 -0.056 -0.006 -0.012
H14 -0.035 -0.015 0.043
H15 0.067 -0.039 -0.008
H16 0.100 0.079 -0.004
H17 0.037 0.038 -0.107
H18 -0.101 -0.077 0.010
H19 0.000 -0.065 -0.047
H20 -0.040 0.003 0.023
H21 0.003 0.017 0.035
H22 -0.003 -0.028 -0.067
H23 0.012 0.008 -0.048
H24 0.043 0.017 0.005
H25 0.005 -0.024 0.058

Forces:
C1 2.500 -2.254 2.036
C2 -0.362 0.798 -1.041
C3 -1.061 1.524 -1.482
C4 0.754 -2.490 2.599
C5 -1.204 2.522 -3.850
C6 -0.976 0.834 1.460
C7 -1.869 0.669 -1.352
C8 2.991 -3.747 -5.085
C9 -7.317 -2.036 -0.067
C10 3.822 1.140 3.478
S11 1.690 -1.082 0.776
H12 -2.088 -0.029 0.321
H13 0.728 0.724 -0.817
H14 -0.022 0.363 -0.306
H15 -0.072 0.691 -0.417
H16 0.490 -0.794 0.928
H17 -2.067 -1.011 1.697
H18 0.673 2.451 0.081
H19 0.202 1.058 3.247
H20 5.060 1.707 -2.350
H21 1.150 -0.638 0.172
H22 0.286 0.479 2.240
H23 -0.611 -0.164 -0.173
H24 -0.361 -2.052 -0.514
H25 -2.337 1.337 -1.582

Work:
C1 0.080
C2 0.017
C3 0.050
C4 0.033
C5 0.168
C6 0.100
C7 0.031
C8 0.174
C9 0.331
C10 0.202
S11 0.071
H12 0.032
H13 0.018
H14 0.009
H15 0.014
H16 0.009
H17 0.148
H18 0.128
H19 0.111
H20 0.126
H21 0.001
H22 0.082
H23 0.000
H24 0.026
H25 0.068

Sum of the work: 2.027 eV. Energy above the relaxed shape: 2.034 eV